Reaction enthalpies from bond strengths, computed (gas phase, 298.15 K, bond dissociation enthalpies in kJ/mol, ±2 kJ/mol)

Nc1ccnc(C=O)c1 + F -> Nc1ccnc(F)c1 + C=O; broken C-C in Nc1ccnc(C=O)c1 396, F-H in F 570; formed C-F in Nc1ccnc(F)c1 530, C-H in C=O 368; ΔH 966 - 898 = 68 kJ/mol

Nc1ccnc(CO)c1 + S -> OCS + Nc1ccncc1; broken C-C in Nc1ccnc(CO)c1 411, S-H in S 380; formed C-S in OCS 305, C-H in Nc1ccncc1 449; ΔH 791 - 754 = 37 kJ/mol

Nc1ccnc(N)c1 + OO -> NO + Nc1cc(O)ccn1; broken N-C in Nc1ccnc(N)c1 443, O-O in OO 210; formed N-O in NO 266, C-O in Nc1cc(O)ccn1 472; ΔH 653 - 738 = -85 kJ/mol